Reaction enthalpies from bond strengths (calculated, gas phase, 298.15 K, bond dissociation enthalpies in kcal/mol, ±0.6 kcal/mol):

COc1ccc(CC(C)OC(C)=O)cc1 + Cl -> CC(=O)OC(C)CCl + COc1ccccc1: ΔH 9.7 kcal/mol
  broken: C-C in COc1ccc(CC(C)OC(C)=O)cc1 105.3, Cl-H in Cl 103.0
  formed: C-Cl in CC(=O)OC(C)CCl 84.9, C-H in COc1ccccc1 113.7